Conformers (computed, gas phase, atoms numbered as in the SMILES, hydrogens last, machine-learned potential, ±0.4 kJ/mol)

**Nc1ccc(CC(=S)B(O)O)cc1**

conformer: shape, ΔE (kJ/mol)
- 1: H14-N1-C2-C3 157°; C4-C5-C6-C7 -78°; C5-C6-C7-S8 102°; C6-C7-B9-O10 -12°; C7-B9-O10-H20 -178°, 0.0
- 2: H14-N1-C2-C3 26°; C4-C5-C6-C7 97°; C5-C6-C7-S8 100°; C6-C7-B9-O10 171°; C7-B9-O10-H20 1°, 0.1
- 3: H14-N1-C2-C3 26°; C4-C5-C6-C7 123°; C5-C6-C7-S8 122°; C6-C7-B9-O10 -165°; C7-B9-O10-H20 -4°, 7.5
- 4: H14-N1-C2-C3 155°; C4-C5-C6-C7 92°; C5-C6-C7-S8 1°; C6-C7-B9-O10 113°; C7-B9-O10-H20 178°, 39.1

**CCc1cc2ccc(NC(C)=O)cc2o1**

- 1: C1-C2-C3-C4 113°; C7-C8-N9-C10 -180°; C8-N9-C10-C11 179°, 0.0
- 2: C1-C2-C3-C4 -117°; C7-C8-N9-C10 177°; C8-N9-C10-C11 -177°, 0.1
- 3: C1-C2-C3-C4 116°; C7-C8-N9-C10 -3°; C8-N9-C10-C11 179°, 3.5
- 4: C1-C2-C3-C4 116°; C7-C8-N9-C10 1°; C8-N9-C10-C11 -177°, 3.8

**C[Si](C)(C)c1cc(OC2CCOCC2)ncc1C#N**

- 1: C1-Si2-C5-C6 120°; C6-C7-O8-C9 -179°; C7-O8-C9-C10 80°; O8 on C9 equatorial, 0.0
- 2: C1-Si2-C5-C6 -177°; C6-C7-O8-C9 180°; C7-O8-C9-C10 81°; O8 on C9 equatorial, 9.0

**ClC/C=C/C=C/c1ccco1**

- 1: Cl1-C2-C3-C4 118°; C3-C4-C5-C6 -180°; C5-C6-C7-C8 179°, 0.0
- 2: Cl1-C2-C3-C4 -1°; C3-C4-C5-C6 180°; C5-C6-C7-C8 -180°, 3.2
- 3: Cl1-C2-C3-C4 -117°; C3-C4-C5-C6 179°; C5-C6-C7-C8 -2°, 5.1
- 4: Cl1-C2-C3-C4 0°; C3-C4-C5-C6 180°; C5-C6-C7-C8 0°, 8.7
- 5: Cl1-C2-C3-C4 115°; C3-C4-C5-C6 30°; C5-C6-C7-C8 -177°, 12.8